Conformers (calculated, gas phase, atoms numbered as in the SMILES, hydrogens last, from a machine-learned potential, ±0.1 kcal/mol)

**CC1CCN(C(F)(F)F)CC1**

| conformer | shape | relative energy (kcal/mol) |
| --- | --- | --- |
| 1 | C4-N5-C6-F7 -176°; C1 on C2 equatorial; C6 on N5 equatorial | 0.00 |
| 2 | C4-N5-C6-F7 -62° | 5.90 |
| 3 | C4-N5-C6-F7 -49° | 6.49 |

**C[C@H]1[C@H](B(O)O)C[C@@](F)(OC(F)(F)F)[C@H]1CCO**

| conformer | shape | relative energy (kcal/mol) |
| --- | --- | --- |
| 1 | C2-C3-B4-O5 107°; C3-B4-O5-H24 3°; C3-B4-O6-H25 1°; C7-C8-O10-C11 -175°; C8-O10-C11-F12 -51° | 0.00 |
| 2 | C2-C3-B4-O5 -124°; C3-B4-O5-H24 -180°; C3-B4-O6-H25 -179°; C7-C8-O10-C11 -49°; C8-O10-C11-F12 81° | 0.21 |
| 3 | C2-C3-B4-O5 30°; C3-B4-O5-H24 179°; C3-B4-O6-H25 -178°; C7-C8-O10-C11 -75°; C8-O10-C11-F12 -82° | 0.26 |
| 4 | C2-C3-B4-O5 68°; C3-B4-O5-H24 -179°; C3-B4-O6-H25 178°; C7-C8-O10-C11 -69°; C8-O10-C11-F12 45° | 1.92 |

**C[C@H]1[C@H](B(O)O)C[C@@](F)(OC(F)(F)F)[C@@H]1CCO**

| conformer | shape | relative energy (kcal/mol) |
| --- | --- | --- |
| 1 | C2-C3-B4-O5 15°; C3-B4-O5-H24 178°; C3-B4-O6-H25 4°; C7-C8-O10-C11 -43°; C8-O10-C11-F12 75° | 0.00 |
| 2 | C2-C3-B4-O5 -72°; C3-B4-O5-H24 -2°; C3-B4-O6-H25 3°; C7-C8-O10-C11 -74°; C8-O10-C11-F12 160°; hydrogen bond O18-H···O10 2.28 Å | 0.86 |
| 3 | C2-C3-B4-O5 -48°; C3-B4-O5-H24 2°; C3-B4-O6-H25 -1°; C7-C8-O10-C11 -76°; C8-O10-C11-F12 158° | 1.84 |
| 4 | C2-C3-B4-O5 -85°; C3-B4-O5-H24 177°; C3-B4-O6-H25 -178°; C7-C8-O10-C11 -75°; C8-O10-C11-F12 159° | 3.21 |
| 5 | C2-C3-B4-O5 12°; C3-B4-O5-H24 178°; C3-B4-O6-H25 180°; C7-C8-O10-C11 175°; C8-O10-C11-F12 -66° | 3.65 |